## Heats of reaction (computed, gas phase, 298.15 K, ±1.3 to 5 kJ/mol)

reaction	type	ΔH (kJ/mol)	ΔG (kJ/mol)
CCC1COC(CO)C1 + chlorine, ClCl ⇌ OCC1CC(CCCl)CO1 + hydrogen chloride, Cl	chlorination of a saturated carbon	-117.5	-117.1
CCC1COC(CO)C1 + methane, C ⇌ CCC1COC(C)C1 + methanol, CO	exchange of groups with methane	30.3	19.0
CCC1COC(CO)C1 + methane, C ⇌ ethane, CC + CC1COC(CO)C1	exchange of groups with methane	11.2	6.4
CCC1COC(CO)C1 ⇌ C=C1CC(CC)CO1 + water, O	loss of water	20.4	-27.1
CCC1COC(CO)C1 + chlorine, ClCl ⇌ CCC1COC(Cl)(CO)C1 + hydrogen chloride, Cl	chlorination of a saturated carbon	-152.2	-149.8
CCC1COC(CO)C1 ⇌ CCC1COC(C=O)C1 + hydrogen, [H][H]	loss of hydrogen from the alcohol	85.0	45.9
CC#CC#[N+][O-] + hydrogen, [H][H] ⇌ CC=CC#[N+][O-]	hydrogenation of the C#C bond to C=C	-166.8	-133.2
CC#CC#[N+][O-] + methane, C ⇌ C#CC#[N+][O-] + ethane, CC	exchange of groups with methane	39.0	38.7
CC#CC#[N+][O-] + chlorine, ClCl ⇌ [O-][N+]#CC#CCCl + hydrogen chloride, Cl	chlorination of a saturated carbon	-92.5	-94.6
CC#CC#[N+][O-] + methane, C ⇌ propyne, C#CC + CC#[N+][O-]	exchange of groups with methane	27.8	22.1
CC(=O)NC(=O)NCC#N + methane, C ⇌ acetonitrile, CC#N + CNC(=O)NC(C)=O	exchange of groups with methane	-6.4	-14.4
CC(=O)NC(=O)NCC#N + chlorine, ClCl ⇌ CC(=O)NC(=O)NC(Cl)C#N + hydrogen chloride, Cl	chlorination of a saturated carbon	-104.3	-101.4
CC(=O)NC(=O)NCC#N + water, O ⇌ CC(=O)NC(=O)NCC(N)=O	addition of water to the C≡N bond	-87.7	-40.8
CC(=O)NC(=O)NCC#N + water, O ⇌ CC(=O)NC(=O)O + N#CCN	hydrolysis of the C(=O)-N bond	21.4	17.2
CC(=O)NC(=O)NCC#N + chlorine, ClCl ⇌ N#CCNC(=O)NC(=O)CCl + hydrogen chloride, Cl	chlorination of a saturated carbon	-104.6	-99.6
CC(=O)NC(=O)NCC#N + water, O ⇌ acetamide, CC(N)=O + N#CCNC(=O)O	hydrolysis of the C(=O)-N bond	10.8	-0.2
COC(=O)CC(C)CS + water, O ⇌ CC(CS)CC(=O)O + methanol, CO	hydrolysis of the C(=O)-O bond	20.1	12.3
COC(=O)CC(C)CS + chlorine, ClCl ⇌ COC(=O)C(Cl)C(C)CS + hydrogen chloride, Cl	chlorination of a saturated carbon	-109.2	-108.1
COC(=O)CC(C)CS + methane, C ⇌ CCCC(=O)OC + CCS	exchange of groups with methane	19.8	7.5
COC(=O)CC(C)CS + methane, C ⇌ COC(=O)CC(C)C + methanethiol, CS	exchange of groups with methane	16.2	4.9
COC(=O)CC(C)CS + chlorine, ClCl ⇌ COC(=O)CC(CS)CCl + hydrogen chloride, Cl	chlorination of a saturated carbon	-117.8	-116.9
CC(C)(C)c1nc(Br)c[nH]1 + nitric acid, O[N+](=O)[O-] ⇌ CC(C)(C)c1nc(Br)c([N+](=O)[O-])[nH]1 + water, O	nitration of the aromatic ring with nitric acid	-111.9	-105.4
CC(C)(C)c1nc(Br)c[nH]1 + chlorine, ClCl ⇌ CC(C)(CCl)c1nc(Br)c[nH]1 + hydrogen chloride, Cl	chlorination of a saturated carbon	-123.6	-119.7
CC(C)(C)c1nc(Br)c[nH]1 + hydrogen chloride, Cl ⇌ CC(C)(C)c1nc(Cl)c[nH]1 + hydrogen bromide, Br	exchange of bromine for chlorine	4.0	3.9
CC(C)(C)c1nc(Br)c[nH]1 + chlorine, ClCl ⇌ CC(C)(C)c1nc(Br)c(Cl)[nH]1 + hydrogen chloride, Cl	chlorination of the aromatic ring	-107.5	-105.6
CC(C)(C)c1nc(Br)c[nH]1 + methane, C ⇌ isobutane, CC(C)C + Cc1nc(Br)c[nH]1	exchange of groups with methane	18.2	7.4
acetaldehyde, CC=O + hydrogen peroxide, OO ⇌ acetic acid, CC(=O)O + water, O	oxidation of the C(=O)-H group with hydrogen peroxide	-371.4	-367.4
acetaldehyde, CC=O + methane, C ⇌ formaldehyde, C=O + ethane, CC	exchange of groups with methane	46.0	46.6
acetaldehyde, CC=O + water, O ⇌ CC(O)O	hydration of the carbonyl group	-29.9	18.2
acetaldehyde, CC=O + hydroxylamine, NO ⇌ CC=NO + water, O	oxime formation	-54.1	-47.9
acetaldehyde, CC=O + hydrogen cyanide, C#N ⇌ CC(O)C#N	addition of hydrogen cyanide to the carbonyl group	-53.8	-7.9
acetaldehyde, CC=O + chlorine, ClCl ⇌ O=CCCl + hydrogen chloride, Cl	chlorination of a saturated carbon	-102.8	-102.7
acetaldehyde, CC=O + hydrogen, [H][H] ⇌ ethanol, CCO	hydrogenation of the C=O bond	-68.4	-31.9
acetaldehyde, CC=O + methylamine, CN ⇌ CC=NC + water, O	imine formation with methylamine	-20.0	-14.3
C#Cc1ccc2ccc(C(N)=O)nc2c1 + methane, C ⇌ acetylene, C#C + Cc1ccc2ccc(C(N)=O)nc2c1	exchange of groups with methane	29.7	28.0
C#Cc1ccc2ccc(C(N)=O)nc2c1 + nitric acid, O[N+](=O)[O-] ⇌ C#Cc1ccc2ccc(C(N)=O)nc2c1[N+](=O)[O-] + water, O	nitration of the aromatic ring with nitric acid	-95.5	-90.4
C#Cc1ccc2ccc(C(N)=O)nc2c1 + nitric acid, O[N+](=O)[O-] ⇌ C#Cc1ccc2c([N+](=O)[O-])cc(C(N)=O)nc2c1 + water, O	nitration of the aromatic ring with nitric acid	-99.8	-94.2
C#Cc1ccc2ccc(C(N)=O)nc2c1 + chlorine, ClCl ⇌ C#Cc1ccc2ccc(C(N)=O)nc2c1Cl + hydrogen chloride, Cl	chlorination of the aromatic ring	-112.5	-109.7
C#Cc1ccc2ccc(C(N)=O)nc2c1 + methane, C ⇌ C#Cc1ccc2ccc(C)nc2c1 + formamide, NC=O	exchange of groups with methane	43.9	30.9
C#Cc1ccc2ccc(C(N)=O)nc2c1 + hydrogen, [H][H] ⇌ C=Cc1ccc2ccc(C(N)=O)nc2c1	hydrogenation of the C#C bond to C=C	-174.4	-137.6
C#Cc1ccc2ccc(C(N)=O)nc2c1 + water, O ⇌ C#Cc1ccc2ccc(C(=O)O)nc2c1 + ammonia, N	hydrolysis of the C(=O)-N bond	15.3	17.0
C#Cc1ccc2ccc(C(N)=O)nc2c1 + chlorine, ClCl ⇌ C#Cc1ccc2c(Cl)cc(C(N)=O)nc2c1 + hydrogen chloride, Cl	chlorination of the aromatic ring	-120.7	-118.4
CC(C)C(C)c1ccnc(NC(=O)Nc2ncncn2)c1 + water, O ⇌ CC(C)C(C)c1ccnc(N)c1 + O=C(O)Nc1ncncn1	hydrolysis of the C(=O)-N bond	17.7	8.7
CC(C)C(C)c1ccnc(NC(=O)Nc2ncncn2)c1 + chlorine, ClCl ⇌ CC(C)C(C)(Cl)c1ccnc(NC(=O)Nc2ncncn2)c1 + hydrogen chloride, Cl	chlorination of a saturated carbon	-125.3	-119.1
CC(C)C(C)c1ccnc(NC(=O)Nc2ncncn2)c1 + methane, C ⇌ CC(C)c1ccnc(NC(=O)Nc2ncncn2)c1 + propane, CCC	exchange of groups with methane	16.9	7.4
CC(C)C(C)c1ccnc(NC(=O)Nc2ncncn2)c1 + chlorine, ClCl ⇌ CC(CCl)C(C)c1ccnc(NC(=O)Nc2ncncn2)c1 + hydrogen chloride, Cl	chlorination of a saturated carbon	-116.5	-113.5
CC(C)C(C)c1ccnc(NC(=O)Nc2ncncn2)c1 + methane, C ⇌ ethane, CC + CC(C)Cc1ccnc(NC(=O)Nc2ncncn2)c1	exchange of groups with methane	12.7	7.6
CC(C)C(C)c1ccnc(NC(=O)Nc2ncncn2)c1 + chlorine, ClCl ⇌ CC(C)C(C)c1ccnc(NC(=O)Nc2ncncn2)c1Cl + hydrogen chloride, Cl	chlorination of the aromatic ring	-92.4	-89.2
CC(C)C(C)c1ccnc(NC(=O)Nc2ncncn2)c1 + chlorine, ClCl ⇌ CC(C)C(C)c1cc(NC(=O)Nc2ncncn2)ncc1Cl + hydrogen chloride, Cl	chlorination of the aromatic ring	-118.4	-115.6
CC(C)C(C)c1ccnc(NC(=O)Nc2ncncn2)c1 + nitric acid, O[N+](=O)[O-] ⇌ CC(C)C(C)c1cc(NC(=O)Nc2ncncn2)nc([N+](=O)[O-])c1 + water, O	nitration of the aromatic ring with nitric acid	-123.5	-117.0
CC#CCSCO + hydrogen, [H][H] ⇌ CC=CCSCO	hydrogenation of the C#C bond to C=C	-170.9	-130.1
CC#CCSCO + hydrogen peroxide, OO ⇌ CC#CCS(=O)CO + water, O	oxidation of the sulfur atom with hydrogen peroxide	-223.4	-216.0
CC#CCSCO ⇌ CC#CCSC=O + hydrogen, [H][H]	loss of hydrogen from the alcohol	50.1	14.1
CC#CCSCO + chlorine, ClCl ⇌ CC#CCSC(O)Cl + hydrogen chloride, Cl	chlorination of a saturated carbon	-129.2	-123.5
CC#CCSCO + methane, C ⇌ propyne, C#CC + CCSCO	exchange of groups with methane	21.0	19.4
CC#CCSCO + chlorine, ClCl ⇌ OCSCC#CCCl + hydrogen chloride, Cl	chlorination of a saturated carbon	-101.2	-97.1
C=CC(NC(=O)c1ccccc1)C(=O)OC + methane, C ⇌ C=CC(C)NC(=O)c1ccccc1 + methyl formate, COC=O	exchange of groups with methane	34.2	25.4
C=CC(NC(=O)c1ccccc1)C(=O)OC + methane, C ⇌ C=CCNC(=O)c1ccccc1 + methyl acetate, COC(C)=O	exchange of groups with methane	15.7	1.8
C=CC(NC(=O)c1ccccc1)C(=O)OC + nitric acid, O[N+](=O)[O-] ⇌ C=CC(NC(=O)c1ccccc1[N+](=O)[O-])C(=O)OC + water, O	nitration of the aromatic ring with nitric acid	-98.4	-90.8
C=CC(NC(=O)c1ccccc1)C(=O)OC + water, O ⇌ C=CC(NC(=O)c1ccccc1)C(=O)O + methanol, CO	hydrolysis of the C(=O)-O bond	22.4	17.1
C=CC(NC(=O)c1ccccc1)C(=O)OC + water, O ⇌ COC(=O)C(NC(=O)c1ccccc1)C(C)O	addition of water to the C=C bond	-63.3	-13.3
C=CC(NC(=O)c1ccccc1)C(=O)OC + water, O ⇌ C=CC(N)C(=O)OC + benzoic acid, O=C(O)c1ccccc1	hydrolysis of the C(=O)-N bond	21.1	13.1
C=CC(NC(=O)c1ccccc1)C(=O)OC + water, O ⇌ COC(=O)C(CCO)NC(=O)c1ccccc1	addition of water to the C=C bond	-61.7	-9.1
C=CC(NC(=O)c1ccccc1)C(=O)OC + 1,3-butadiene, C=CC=C ⇌ COC(=O)C(NC(=O)c1ccccc1)C1CC=CCC1	Diels-Alder reaction with 1,3-butadiene	-175.0	-109.9
CC(=O)C1CC(O)C(=O)O1 + hydrogen cyanide, C#N ⇌ CC(O)(C#N)C1CC(O)C(=O)O1	addition of hydrogen cyanide to the carbonyl group	-50.1	-0.8
CC(=O)C1CC(O)C(=O)O1 ⇌ CC(=O)C1CC(=O)C(=O)O1 + hydrogen, [H][H]	loss of hydrogen from the alcohol	99.9	61.7
CC(=O)C1CC(O)C(=O)O1 + methane, C ⇌ CC1CC(O)C(=O)O1 + acetaldehyde, CC=O	exchange of groups with methane	22.8	14.9
CC(=O)C1CC(O)C(=O)O1 + hydrogen, [H][H] ⇌ CC(O)C1CC(O)C(=O)O1	hydrogenation of the C=O bond	-70.3	-31.7
CC(=O)C1CC(O)C(=O)O1 + methylamine, CN ⇌ CN=C(C)C1CC(O)C(=O)O1 + water, O	imine formation with methylamine	-9.1	-5.5
CC(=O)C1CC(O)C(=O)O1 + water, O ⇌ CC(O)(O)C1CC(O)C(=O)O1	hydration of the carbonyl group	-38.0	13.3
CC(=O)C1CC(O)C(=O)O1 ⇌ CC(=O)C1C=CC(=O)O1 + water, O	loss of water	24.0	-22.7
CC(=O)C1CC(O)C(=O)O1 + chlorine, ClCl ⇌ O=C1OC(C(=O)CCl)CC1O + hydrogen chloride, Cl	chlorination of a saturated carbon	-97.9	-94.1
CC(F)[N+](=O)[O-] + chlorine, ClCl ⇌ CC(F)(Cl)[N+](=O)[O-] + hydrogen chloride, Cl	chlorination of a saturated carbon	-107.4	-103.8
CC(F)[N+](=O)[O-] + 3 hydrogen, [H][H] ⇌ CC(N)F + 2 water, O	reduction of the nitro group with hydrogen	-477.9	-462.6
CC(F)[N+](=O)[O-] + methane, C ⇌ ethane, CC + O=[N+]([O-])CF	exchange of groups with methane	38.9	34.7
CC(F)[N+](=O)[O-] + chlorine, ClCl ⇌ O=[N+]([O-])C(F)CCl + hydrogen chloride, Cl	chlorination of a saturated carbon	-96.3	-94.6